Conformers, computed (gas phase, atoms numbered as in the SMILES, hydrogens last, machine-learned potential, ±0.004 eV)

**CS[C@@H]1COC(=O)[C@@H]1Oc1ccccc1**

conformer: shape, ΔE (eV)
1: C1-S2-C3-C4 60°; C6-C8-O9-C10 167°; C8-O9-C10-C11 178°, 0.000
2: C1-S2-C3-C4 -85°; C6-C8-O9-C10 90°; C8-O9-C10-C11 -22°, 0.001
3: C1-S2-C3-C4 174°; C6-C8-O9-C10 96°; C8-O9-C10-C11 154°, 0.009
4: C1-S2-C3-C4 63°; C6-C8-O9-C10 92°; C8-O9-C10-C11 156°, 0.017
5: C1-S2-C3-C4 59°; C6-C8-O9-C10 85°; C8-O9-C10-C11 -12°, 0.024

**CS[C@@H]1COC(=O)[C@H]1Oc1ccccc1**

1: C1-S2-C3-C4 -176°; C6-C8-O9-C10 -91°; C8-O9-C10-C11 -159°, 0.000
2: C1-S2-C3-C4 58°; C6-C8-O9-C10 -169°; C8-O9-C10-C11 -3°, 0.007
3: C1-S2-C3-C4 54°; C6-C8-O9-C10 -89°; C8-O9-C10-C11 -161°, 0.019
4: C1-S2-C3-C4 -70°; C6-C8-O9-C10 -95°; C8-O9-C10-C11 -153°, 0.029
5: C1-S2-C3-C4 -72°; C6-C8-O9-C10 -171°; C8-O9-C10-C11 0°, 0.034

**C#CCOC(=O)[C@@H](O)C(N)=O**

1: C2-C3-O4-C5 79°; C3-O4-C5-O6 1°; O4-C5-C7-O8 -11°; C5-C7-O8-H16 123°; C5-C7-C9-N10 53°; hydrogen bond O8-H···O11 1.95 Å; hydrogen bond N10-H···O6 2.15 Å, 0.000
2: C2-C3-O4-C5 -177°; C3-O4-C5-O6 0°; O4-C5-C7-O8 -7°; C5-C7-O8-H16 123°; C5-C7-C9-N10 54°; hydrogen bond O8-H···O11 1.95 Å; hydrogen bond N10-H···O6 2.15 Å, 0.018
3: C2-C3-O4-C5 80°; C3-O4-C5-O6 -2°; O4-C5-C7-O8 164°; C5-C7-O8-H16 11°; C5-C7-C9-N10 -117°; hydrogen bond O8-H···O6 2.03 Å, 0.034
4: C2-C3-O4-C5 -77°; C3-O4-C5-O6 -5°; O4-C5-C7-O8 172°; C5-C7-O8-H16 3°; C5-C7-C9-N10 -105°; hydrogen bond O8-H···O6 2.00 Å, 0.042
5: C2-C3-O4-C5 172°; C3-O4-C5-O6 -4°; O4-C5-C7-O8 157°; C5-C7-O8-H16 18°; C5-C7-C9-N10 -126°; hydrogen bond O8-H···O6 2.07 Å, 0.052

**CC(=O)/C=C/N(C)CC(F)(F)F**

1: C1-C2-C4-C5 175°; C4-C5-N6-C7 2°; C5-N6-C8-C9 -88°; N6-C8-C9-F10 60°, 0.000
2: C1-C2-C4-C5 0°; C4-C5-N6-C7 -4°; C5-N6-C8-C9 83°; N6-C8-C9-F10 60°, 0.032
3: C1-C2-C4-C5 179°; C4-C5-N6-C7 178°; C5-N6-C8-C9 95°; N6-C8-C9-F10 179°, 0.047